Bond lengths and angles (calculated, isolated molecules, atoms numbered as in the SMILES, hydrogens last)

**CC(=O)NCC(=O)O/N=C\C(C)(C)C**

bond: length (Å)
C1-C2: 1.508
C2=O3: 1.220
C2-N4: 1.355
N4-C5: 1.437
C5-C6: 1.506
C6=O7: 1.200
C6-O8: 1.357
O8-N9: 1.422
N9=C10: 1.276
C10-C11: 1.513
C11-C12: 1.529
C11-C13: 1.532
C11-C14: 1.532

angle: value (degrees)
C1-C2-O3: 122.6
C1-C2-N4: 115.7
O3-C2-N4: 121.7
C2-N4-C5: 120.4
N4-C5-C6: 107.9
C5-C6-O7: 124.2
C5-C6-O8: 117.9
O7-C6-O8: 117.8
C6-O8-N9: 112.8
O8-N9-C10: 111.0
N9-C10-C11: 131.3
C10-C11-C12: 107.2
C10-C11-C13: 110.7
C10-C11-C14: 110.4

**F[C@H](Cc1ccco1)c1ccccc1**

bond: length (Å)
F1-C2: 1.392
C2-C3: 1.528
C3-C4: 1.483
C4:C5: 1.356
C5:C6: 1.433
C6:C7: 1.353
C7:O8: 1.362
C2-C9: 1.501
C9:C10: 1.393
C10:C11: 1.390
C11:C12: 1.391
C12:C13: 1.391
C13:C14: 1.391
O8:C4: 1.366
C14:C9: 1.392

angle: value (degrees)
F1-C2-C3: 106.9
F1-C2-C9: 110.0
C3-C2-C9: 112.9
C2-C3-C4: 112.1
C3-C4-C5: 133.7
C3-C4-O8: 116.2
C5-C4-O8: 110.0
C4-C5-C6: 106.5
C5-C6-C7: 106.0
C6-C7-O8: 110.5
C7-O8-C4: 106.9
C2-C9-C10: 119.5
C2-C9-C14: 120.8
C10-C9-C14: 119.6

**CP(C)[C@H]1CCCSNC1**

bond: length (Å)
C1-P2: 1.837
P2-C3: 1.838
P2-C4: 1.857
C4-C5: 1.537
C5-C6: 1.534
C6-C7: 1.526
C7-S8: 1.810
S8-N9: 1.676
N9-C10: 1.455
C10-C4: 1.535

angle: value (degrees)
C1-P2-C3: 98.2
C1-P2-C4: 100.4
C3-P2-C4: 100.3
P2-C4-C5: 108.9
P2-C4-C10: 108.9
C5-C4-C10: 114.6
C4-C5-C6: 117.1
C5-C6-C7: 113.1
C6-C7-S8: 115.4
C7-S8-N9: 106.1
S8-N9-C10: 118.0
N9-C10-C4: 115.2

**C=C[C@H](O/C=C/P(C)C)N(C)C**

bond: length (Å)
C1=C2: 1.330
C2-C3: 1.501
C3-O4: 1.445
O4-C5: 1.351
C5=C6: 1.337
C6-P7: 1.801
P7-C8: 1.839
P7-C9: 1.839
C3-N10: 1.425
N10-C11: 1.456
N10-C12: 1.454

angle: value (degrees)
C1-C2-C3: 124.7
C2-C3-O4: 110.9
C2-C3-N10: 111.9
O4-C3-N10: 110.5
C3-O4-C5: 115.5
O4-C5-C6: 122.8
C5-C6-P7: 119.4
C6-P7-C8: 100.0
C6-P7-C9: 99.9
C8-P7-C9: 98.3
C3-N10-C11: 114.1
C3-N10-C12: 112.2
C11-N10-C12: 111.1

**C=C[C@H](O/C=C\P(C)C)N(C)C**

bond: length (Å)
C1=C2: 1.331
C2-C3: 1.501
C3-O4: 1.441
O4-C5: 1.357
C5=C6: 1.336
C6-P7: 1.811
P7-C8: 1.839
P7-C9: 1.838
C3-N10: 1.426
N10-C11: 1.454
N10-C12: 1.457

angle: value (degrees)
C1-C2-C3: 124.5
C2-C3-O4: 110.8
C2-C3-N10: 112.0
O4-C3-N10: 110.4
C3-O4-C5: 115.7
O4-C5-C6: 121.1
C5-C6-P7: 122.9
C6-P7-C8: 101.0
C6-P7-C9: 98.5
C8-P7-C9: 99.2
C3-N10-C11: 112.2
C3-N10-C12: 113.9
C11-N10-C12: 110.9